Distorted molecules: calculated positions (Å) and forces (eV/Å, ±0.009); atoms in the order of the SMILES, hydrogens last

C#CCCN=O

Energy above the relaxed shape: 3.773 eV

atom x y z Fx Fy Fz
C1 0.321 1.631 -2.032 -0.084 -10.161 7.043
C2 0.326 0.465 -1.293 -0.278 13.244 -9.781
C3 0.309 -0.423 -0.309 5.312 1.624 7.553
C4 -0.472 0.037 0.924 0.374 -4.583 0.736
N5 -0.736 -1.015 2.144 5.955 -3.859 -3.764
O6 0.140 -2.066 1.876 -4.417 4.582 1.823
H7 0.360 2.367 -2.734 0.081 1.479 -1.588
H8 0.020 -1.277 -0.621 -1.882 -6.252 -1.786
H9 1.495 -0.506 0.039 -2.780 -0.320 -0.707
H10 -0.067 0.847 1.355 1.088 3.038 1.477
H11 -1.443 0.096 0.670 -3.370 1.207 -1.007

C=C(COC)CO/C=C\C#N

Energy above the relaxed shape: 0.516 eV

atom x y z Fx Fy Fz
C1 0.132 0.514 1.924 0.152 0.054 1.332
C2 -0.201 0.419 0.654 0.331 0.406 0.475
C3 0.260 1.409 -0.331 -0.719 0.346 -1.589
O4 -0.897 1.812 -1.120 0.957 0.102 0.651
C5 -0.502 2.700 -2.172 -0.984 -3.085 0.180
C6 -1.019 -0.667 0.123 -0.885 -1.691 -0.798
O7 -1.267 -1.782 1.034 0.144 0.604 -0.080
C8 -0.314 -2.685 1.263 -1.419 -0.184 0.704
C9 0.899 -2.838 0.794 2.887 1.648 -2.397
C10 1.632 -1.955 -0.177 -3.970 -4.139 4.939
N11 2.197 -1.366 -0.938 2.801 2.918 -3.633
H12 -0.185 -0.225 2.649 0.021 -0.036 -0.086
H13 0.711 1.340 2.324 -0.040 -0.075 -0.262
H14 0.714 2.282 0.135 0.058 0.016 0.127
H15 0.981 0.939 -1.019 0.008 0.134 0.171
H16 0.149 2.146 -2.834 0.369 0.166 -0.372
H17 -1.418 2.908 -2.652 -0.798 0.515 -0.782
H18 -0.067 3.550 -1.801 1.194 2.136 0.869
H19 -2.025 -0.337 -0.138 0.117 0.136 0.153
H20 -0.599 -1.067 -0.811 0.030 0.085 0.227
H21 -0.618 -3.460 1.964 -0.358 0.346 -0.088
H22 1.488 -3.670 1.104 0.104 -0.402 0.260

C=C/C=C/C(=O)S(C)(=O)=O

Energy above the relaxed shape: 8.117 eV

atom x y z Fx Fy Fz
C1 -0.460 -3.274 -1.870 6.698 10.017 4.224
C2 -0.938 -2.361 -0.879 -4.348 -13.357 -6.379
C3 -0.525 -1.292 -0.441 4.570 12.294 4.631
C4 -1.242 -0.370 0.405 6.694 -0.581 -3.628
C5 -0.569 0.902 0.770 -5.225 1.821 3.891
O6 -1.190 1.676 1.609 2.389 -2.184 -2.667
S7 0.945 1.491 0.068 5.712 -4.656 24.643
C8 1.213 3.065 0.917 -10.870 -4.647 5.377
O9 1.948 0.436 0.918 -3.580 4.314 -3.820
O10 0.845 1.422 -1.186 -0.759 0.176 -20.035
H11 0.662 -2.968 -2.071 -2.178 -0.979 -0.500
H12 -0.770 -4.108 -2.182 -2.988 -6.210 -2.092
H13 -1.826 -2.810 -0.574 -2.168 0.155 1.158
H14 0.488 -0.976 -0.744 -0.459 -0.057 0.011
H15 -2.058 -0.828 0.744 -3.689 -0.354 2.025
H16 0.347 3.661 0.683 0.078 0.628 -0.306
H17 2.040 3.408 0.815 9.989 4.095 -2.058
H18 1.118 2.987 2.298 0.133 -0.477 -4.474

CC(=O)/C=C/C(=O)OCc1ccc(Cl)cc1

Energy above the relaxed shape: 2.288 eV

atom x y z Fx Fy Fz
C1 0.967 2.109 -4.276 0.134 1.700 -0.656
C2 2.187 1.826 -3.488 1.559 0.382 2.768
O3 3.299 2.330 -3.689 -1.701 -0.804 -0.305
C4 2.039 0.976 -2.200 -5.526 -0.876 -3.575
C5 0.839 0.251 -1.974 2.831 2.380 -1.250
C6 0.872 -0.726 -0.875 -0.410 1.215 1.765
O7 1.766 -0.901 -0.067 -0.139 -0.339 -1.145
O8 -0.375 -1.147 -0.703 -1.348 -1.261 0.460
C9 -0.614 -2.042 0.443 1.800 -1.069 -1.962
C10 -0.928 -1.405 1.664 0.547 3.822 4.580
C11 -2.297 -0.964 1.952 2.158 -3.762 -4.633
C12 -2.640 -0.362 3.058 4.625 1.833 3.765
C13 -1.629 0.076 4.013 2.415 -1.730 -1.976
Cl14 -1.990 0.949 5.424 -0.519 0.234 0.311
C15 -0.239 -0.239 3.782 -2.244 -1.490 -2.726
C16 0.141 -0.982 2.595 -6.327 0.827 0.300
H17 0.501 1.227 -4.668 -0.067 -0.363 -0.483
H18 1.253 2.872 -5.020 -0.160 -0.792 -0.213
H19 0.214 2.640 -3.692 0.075 -0.281 0.469
H20 2.908 0.693 -1.780 2.671 -0.680 1.824
H21 -0.118 0.494 -2.527 1.365 -0.586 0.865
H22 -1.398 -2.706 0.230 -1.236 -0.546 -1.196
H23 0.265 -2.671 0.492 0.314 0.038 0.333
H24 -3.022 -1.318 1.159 0.540 0.739 1.185
H25 -3.507 0.011 3.314 -4.813 1.264 0.694
H26 0.561 -0.015 4.411 0.734 0.770 1.332
H27 1.111 -1.172 2.372 2.725 -0.628 -0.533

CC(C)[C@@H]1C=C[C@@H](N(C)C)C=C1

Energy above the relaxed shape: 4.652 eV

atom x y z Fx Fy Fz
C1 -1.093 3.546 -0.673 -0.471 -0.501 -0.484
C2 -0.610 2.632 0.423 -7.986 -3.794 1.518
C3 0.722 2.763 0.966 -2.045 1.905 5.486
C4 -1.080 1.150 -0.042 9.030 -2.252 1.660
C5 -0.825 0.155 1.149 -0.134 -0.638 -0.601
C6 0.050 -0.925 1.163 -2.401 2.459 -0.523
C7 0.870 -1.175 -0.123 4.029 -4.727 6.568
N8 0.806 -2.552 -0.539 0.286 -4.350 0.936
C9 -0.557 -2.969 -0.901 1.998 -1.013 2.008
C10 1.350 -3.687 0.510 -0.827 1.678 -2.737
C11 0.846 -0.405 -1.271 -4.669 5.665 1.874
C12 -0.040 0.646 -1.207 -1.478 1.077 -0.816
H13 -0.419 3.589 -1.511 0.308 -0.202 -0.470
H14 -2.153 3.389 -1.065 1.482 -0.058 0.843
H15 -1.017 4.461 -0.200 -0.317 2.584 0.384
H16 -1.510 2.715 1.333 2.431 0.301 -2.012
H17 1.215 2.765 0.128 4.273 0.114 -3.981
H18 0.681 3.817 1.473 0.808 -1.793 -0.877
H19 1.026 1.993 1.729 -0.378 0.767 -1.064
H20 -2.041 1.002 -0.268 -3.705 0.249 -1.409
H21 -1.595 0.416 1.886 0.728 -0.652 0.608
H22 0.088 -1.633 2.064 0.191 1.114 -1.695
H23 1.942 -1.314 0.410 -1.305 1.297 -1.378
H24 -1.152 -2.997 0.031 -0.429 -0.308 -0.816
H25 -0.843 -2.281 -1.589 -1.673 2.226 -1.716
H26 -0.462 -3.880 -1.467 -0.335 -0.730 0.358
H27 0.714 -3.747 1.387 -0.024 0.157 0.265
H28 2.387 -3.397 0.744 -0.472 -0.439 -0.039
H29 1.239 -4.662 -0.053 0.494 1.210 0.635
H30 1.426 -0.568 -2.071 2.011 -0.748 -2.635
H31 -0.201 1.325 -2.065 0.577 -0.602 0.109

CC/N=C/C=C/C(=O)OC

Energy above the relaxed shape: 1.002 eV

atom x y z Fx Fy Fz
C1 -1.094 2.260 3.542 0.983 0.962 3.110
C2 -0.795 0.842 3.315 -2.482 -1.997 -1.977
N3 -1.133 0.514 1.824 -1.698 1.497 4.481
C4 -0.161 0.116 1.204 4.116 -2.097 -3.659
C5 -0.331 -0.206 -0.250 -0.269 -0.304 0.069
C6 0.649 -0.731 -1.034 -3.196 1.977 1.319
C7 0.404 -0.906 -2.429 -2.000 -1.165 -2.165
O8 -0.692 -0.751 -3.010 2.907 -0.157 1.053
O9 1.528 -1.429 -2.993 -1.054 0.681 -2.119
C10 1.341 -1.674 -4.461 -1.154 -1.702 1.869
H11 -0.880 2.405 4.678 -0.422 0.225 -1.801
H12 -0.443 2.929 3.003 0.224 0.143 -0.233
H13 -2.108 2.533 3.368 -0.741 0.013 -0.218
H14 0.212 0.569 3.516 0.957 -0.136 0.173
H15 -1.476 0.187 3.936 0.718 0.678 -0.699
H16 0.927 -0.087 1.555 -1.635 0.486 0.057
H17 -1.356 -0.042 -0.648 0.940 -0.092 0.172
H18 1.593 -0.840 -0.663 2.406 -0.524 0.816
H19 1.020 -0.821 -5.006 -0.058 0.934 -0.063
H20 0.528 -2.447 -4.547 0.912 0.717 -0.014
H21 2.275 -2.063 -4.795 0.549 -0.137 -0.171

NC(=O)/N=C/C=C/OC(F)(F)F

Energy above the relaxed shape: 5.311 eV

atom x y z Fx Fy Fz
N1 2.803 2.698 1.829 -1.105 0.629 -0.092
C2 1.461 2.546 1.305 20.046 -17.788 4.865
O3 0.636 3.135 1.091 -16.664 13.557 -4.119
N4 1.544 0.910 1.030 -4.312 1.133 -1.808
C5 0.393 0.516 0.387 3.393 8.654 3.423
C6 0.304 -0.721 -0.050 -3.472 -1.413 -2.142
C7 -0.826 -1.004 -0.668 -0.841 -2.945 -0.558
O8 -0.849 -2.386 -1.020 -4.094 0.536 -2.334
C9 -2.084 -2.611 -1.673 -0.767 -2.663 -1.681
F10 -2.095 -3.900 -2.196 0.023 1.182 3.012
F11 -2.334 -2.022 -2.916 0.501 1.519 2.989
F12 -3.223 -2.352 -0.765 3.311 -0.776 -2.860
H13 3.511 1.952 2.162 -2.562 1.721 -1.112
H14 2.905 3.658 2.102 0.861 0.076 0.428
H15 -0.507 1.343 0.105 2.400 -2.194 0.963
H16 0.990 -1.451 -0.129 2.685 -2.040 0.568
H17 -1.784 -0.553 -0.899 0.598 0.811 0.457

C=CCc1cncs1

Energy above the relaxed shape: 0.395 eV

atom x y z Fx Fy Fz
C1 -1.924 1.523 1.487 3.277 -0.780 -3.240
C2 -0.887 1.385 0.530 -3.704 0.485 3.186
C3 -0.872 0.346 -0.531 1.340 0.450 -0.117
C4 0.392 -0.492 -0.438 -2.235 0.981 -0.057
C5 1.276 -0.692 -1.410 0.993 0.427 -1.658
N6 2.310 -1.515 -1.111 1.145 -0.190 -1.108
C7 2.224 -1.958 0.078 -1.064 -0.187 1.256
S8 0.785 -1.391 0.917 0.826 -0.739 0.975
H9 -1.916 2.272 2.230 0.162 0.692 0.562
H10 -2.724 0.836 1.478 -0.847 -0.626 0.000
H11 -0.105 2.095 0.615 0.848 0.423 -0.262
H12 -0.857 0.852 -1.513 -0.135 -0.402 0.260
H13 -1.729 -0.287 -0.439 -0.653 -0.308 -0.108
H14 1.268 -0.216 -2.387 -0.172 -0.109 0.217
H15 2.896 -2.648 0.548 0.221 -0.120 0.094